Torsional energies (computed, isolated molecules, the rest relaxed at each angle, atoms numbered as in the SMILES, hydrogens last, from a machine-learned potential, ±0.004 eV)

**C[C@@H](Br)c1ccc(N)cc1**

C1-C2-C4-C5 angle (degrees)	energy (eV)
0	0.039
30	0.105
60	0.098
90	0.039
120	0.000
150	0.007
180	0.038
210	0.111
240	0.099
270	0.050
300	0.006
330	0.012

**N#C[C@H]1C=C[C@@H](c2ccc(F)cc2)C=C1**

C5-C6-C7-C8 angle (degrees)	energy (eV)
0	0.111
30	0.032
60	0.000
90	0.023
120	0.091
150	0.189
180	0.111
210	0.027
240	0.000
270	0.020
300	0.088
330	0.190